Geometry, calculated (isolated molecules, Å, at the energy minimum):

O/N=C/c1ccc(F)cc1, C7H6FNO:

Rotational constants (GHz): 5.092, 0.614, 0.548

16
C7H6FNO
H 0.8077 1.4254 -1.5962
H -0.9214 -1.0530 1.4306
C 1.8528 -0.3982 -1.1905
C -1.2307 1.2960 0.0977
N -2.1724 1.1315 0.9438
H 2.6392 -0.2352 -1.9116
O -3.0492 2.2201 0.9126
H 0.9135 -2.7141 1.1022
C 1.8517 -1.5438 -0.4198
F 2.8369 -2.4391 -0.5865
H -1.2007 2.1922 -0.5177
C 0.8264 0.5209 -1.0033
C 0.8696 -1.8037 0.5238
H -3.7004 1.9849 1.5767
C -0.1774 0.2944 -0.0624
C -0.1455 -0.8782 0.7004

O/N=C\c1ccc(F)cc1, C7H6FNO:

Rotational constants (GHz): 3.902, 0.735, 0.618

16
C7H6FNO
F -3.4895 0.0642 1.0273
H 1.6911 0.1032 -2.1139
C -2.2334 0.0448 0.5590
C 0.1159 -0.0947 0.9740
O 2.9269 -0.1720 0.8245
H -2.8726 0.2436 -1.4712
C -2.0290 0.1492 -0.8045
H -0.5441 0.2128 -2.3354
H 3.8713 -0.2218 0.9861
H -1.3956 -0.1591 2.5104
C -1.1867 -0.0782 1.4543
N 2.8802 -0.0610 -0.5684
C -0.7245 0.1305 -1.2721
C 1.6888 0.0156 -1.0337
C 0.3669 0.0117 -0.4014
H 0.9344 -0.1888 1.6648

NC(=O)[C@H]1C[C@H]1/C=C/B(O)O, C6H10BNO3:

Rotational constants (GHz): 2.014, 0.508, 0.455

21
C6H10BNO3
H 1.3764 -0.2810 -1.6814
H 2.8537 2.0739 3.5938
C -0.7210 -0.9521 -1.6237
C 1.6451 0.7785 0.7693
C -1.7806 -1.2253 -0.6124
O -2.3709 -0.3462 -0.0085
H -2.6919 -2.7833 0.3203
H -1.4807 -3.2590 -0.8170
H -0.2218 1.4857 2.5253
O 2.9314 1.6894 2.7181
O 0.6073 1.7261 2.9394
H -1.3787 1.1214 -1.8337
C 0.5025 0.5901 0.0934
H 2.5748 0.4766 0.2955
C -0.6452 0.4236 -2.2103
C 0.4239 -0.0038 -1.2504
B 1.7064 1.4185 2.1852
H -0.4396 -1.7836 -2.2541
H -0.3883 0.5108 -3.2542
H -0.4522 0.8824 0.5187
N -2.0507 -2.5425 -0.4131

NC(=O)[C@H]1C[C@@H]1/C=C/B(O)O, C6H10BNO3:

Rotational constants (GHz): 2.805, 0.401, 0.390

21
C6H10BNO3
H -0.6567 2.6025 -3.7109
H 1.9373 -3.9927 1.8337
H -0.9164 1.2992 1.4674
O 1.3368 -3.3694 1.4205
C -1.1630 -0.1274 -0.1984
H 1.0777 0.1091 1.3759
C -0.2696 -1.1493 0.3849
H -2.3961 1.5982 0.4115
C -1.4142 1.1638 0.5190
B 1.6713 -2.0822 1.7162
N -0.2991 2.2952 -2.8251
C 0.8112 -0.9220 1.1486
C -1.1754 1.7342 -1.9484
H 0.6897 2.1925 -2.7087
C -0.5631 1.1743 -0.7128
H -1.9875 -0.4898 -0.7940
O 2.7689 -1.8807 2.5121
H -0.5281 -2.1794 0.1660
H 0.5063 1.2765 -0.5890
O -2.3747 1.7045 -2.1541
H 2.9446 -0.9570 2.6856

CCO[C@H]1OCC[C@H](C)[C@@H]1N, C8H17NO2:

Rotational constants (GHz): 1.833, 0.727, 0.669

28
C8H17NO2
C -1.7001 -1.8596 1.0846
H 0.7935 2.3304 0.7367
H -0.6091 2.8944 0.1529
C 1.5151 1.1862 -2.4696
H -1.2982 0.6634 1.2404
C 1.0430 0.3723 -1.2774
H 0.6985 1.3589 -3.1714
H 1.3484 -1.6998 0.5668
N 0.2268 2.3852 -0.1008
H -3.6799 -1.5418 0.3108
O 0.5301 -0.0568 1.5175
H 2.9765 -0.4471 -0.7642
H 2.3099 0.6594 -2.9986
C 1.6451 -0.7008 0.8967
C -0.5464 0.1543 0.6296
H -1.1559 -1.8051 2.0294
H -1.6250 -2.8790 0.7104
C -0.1248 1.0381 -0.5432
H 2.5865 1.0483 0.0726
H 2.3908 -0.8003 1.6821
O -1.0481 -1.0446 0.1129
H 1.8910 2.1557 -2.1492
H -0.9720 1.1180 -1.2262
H 0.6728 -0.5943 -1.6292
H -3.6361 -2.1263 1.9799
H -3.2463 -0.4454 1.6267
C 2.1665 0.1027 -0.2799
C -3.1525 -1.4665 1.2598